Enthalpies of homolysis, computed (isolated molecules, 298.15 K, some bonds left out, ±2 kJ/mol)

COc1nnc(CC2(O)CSCSC2N)c(Cl)n1

bond	radicals formed	enthalpy of homolysis (kJ/mol)
C-O	methyl radical, [CH3] + NC1SCSCC1(O)Cc1nnc([O])nc1Cl	316.3
C-C	[CH2]c1nnc(OC)nc1Cl + NC1SCSC[C]1O	321.7
C-N	COc1nnc(CC2(O)[CH]SCSC2)c(Cl)n1 + amino radical, [NH2]	349.8
C-H	COc1nnc([CH]C2(O)CSCSC2N)c(Cl)n1 + hydrogen atom, [H]	374.0
C-H	COc1nnc(CC2(O)CSCS[C]2N)c(Cl)n1 + hydrogen atom, [H]	374.2
C-Cl	COc1n[c]c(CC2(O)CSCSC2N)nn1 + chlorine atom, [Cl]	377.5
C-O	COc1nnc(C[C]2CSCSC2N)c(Cl)n1 + hydroxyl radical, [OH]	400.1
C-H	[CH2]Oc1nnc(CC2(O)CSCSC2N)c(Cl)n1 + hydrogen atom, [H]	417.0
N-H	COc1nnc(CC2(O)CSCSC2[NH])c(Cl)n1 + hydrogen atom, [H]	417.9
C-C	COc1nn[c]c(Cl)n1 + [CH2]C1(O)CSCSC1N	442.9
C-O	methoxy radical, C[O] + NC1SCSCC1(O)Cc1nn[c]nc1Cl	455.4
O-H	COc1nnc(CC2([O])CSCSC2N)c(Cl)n1 + hydrogen atom, [H]	465.8

COC(=O)CC=Cc1cccc(CN)c1

bond	radicals formed	enthalpy of homolysis (kJ/mol)
C-N	[CH2]c1cccc(C=CCC(=O)OC)c1 + amino radical, [NH2]	305.5
C-C	CO[C]=O + [CH2]C=Cc1cccc(CN)c1	309.7
C-H	COC(=O)[CH]C=Cc1cccc(CN)c1 + hydrogen atom, [H]	320.7
C-H	COC(=O)CC=Cc1cccc([CH]N)c1 + hydrogen atom, [H]	333.1
C-O	methyl radical, [CH3] + NCc1cccc(C=CCC([O])=O)c1	365.7
C-C	COC(=O)CC=Cc1c[c]ccc1 + [CH2]N	397.9
C-C	[CH2]C(=O)OC + [CH]=Cc1cccc(CN)c1	409.1
C-H	[CH2]OC(=O)CC=Cc1cccc(CN)c1 + hydrogen atom, [H]	416.0
C-O	methoxy radical, C[O] + NCc1cccc(C=CC[C]=O)c1	418.6
N-H	COC(=O)CC=Cc1cccc(C[NH])c1 + hydrogen atom, [H]	421.2
C-H	COC(=O)CC=[C]c1cccc(CN)c1 + hydrogen atom, [H]	431.9
C-H	COC(=O)C[C]=Cc1cccc(CN)c1 + hydrogen atom, [H]	453.5
C-H	COC(=O)CC=Cc1[c]c(CN)ccc1 + hydrogen atom, [H]	465.6
C-H	COC(=O)CC=Cc1c[c]cc(CN)c1 + hydrogen atom, [H]	470.2
C-H	COC(=O)CC=Cc1[c]ccc(CN)c1 + hydrogen atom, [H]	470.3
C-H	COC(=O)CC=Cc1cc[c]c(CN)c1 + hydrogen atom, [H]	471.9
C-C	[CH]=CCC(=O)OC + NCc1c[c]ccc1	488.3

COC(=O)NS(=O)(=O)c1ccccc1C=O

bond	radicals formed	enthalpy of homolysis (kJ/mol)
N-S	COC([NH])=O + O=Cc1ccccc1[S](=O)=O	328.2
C-S	COC(=O)N[S](=O)=O + O=Cc1[c]cccc1	352.9
C-O	methyl radical, [CH3] + [O]C(=O)NS(=O)(=O)c1ccccc1C=O	370.3
C-H	COC(=O)NS(=O)(=O)c1ccccc1[C]=O + hydrogen atom, [H]	377.0
C-C	COC(=O)NS(=O)(=O)c1[c]cccc1 + formyl radical, [CH]=O	403.2
C-N	CO[C]=O + [NH]S(=O)(=O)c1ccccc1C=O	413.0
C-O	methoxy radical, C[O] + O=[C]NS(=O)(=O)c1ccccc1C=O	418.8
C-H	[CH2]OC(=O)NS(=O)(=O)c1ccccc1C=O + hydrogen atom, [H]	420.3
N-H	COC(=O)[N]S(=O)(=O)c1ccccc1C=O + hydrogen atom, [H]	465.2
C-H	COC(=O)NS(=O)(=O)c1cc[c]cc1C=O + hydrogen atom, [H]	472.9
C-H	COC(=O)NS(=O)(=O)c1c[c]ccc1C=O + hydrogen atom, [H]	474.9
C-H	COC(=O)NS(=O)(=O)c1ccc[c]c1C=O + hydrogen atom, [H]	478.4
C-H	COC(=O)NS(=O)(=O)c1[c]cccc1C=O + hydrogen atom, [H]	478.4

O=CC1([N+](=O)[O-])CC1

bond	radicals formed	enthalpy of homolysis (kJ/mol)
C-N	O=C[C]1CC1 + O=[N+][O-]	270.3
C-H	O=[C]C1([N+](=O)[O-])CC1 + hydrogen atom, [H]	385.5
C-C	formyl radical, [CH]=O + O=[N+]([O-])[C]1CC1	401.1
C-H	O=CC1([N+](=O)[O-])[CH]C1 + hydrogen atom, [H]	466.7

Sc1ccnnc1

bond	radicals formed	enthalpy of homolysis (kJ/mol)
S-H	[S]c1ccnnc1 + hydrogen atom, [H]	352.4
C-S	sulfanyl radical, [SH] + [c]1ccnnc1	363.1
C-H	Sc1[c]nncc1 + hydrogen atom, [H]	453.2
C-H	Sc1c[c]nnc1 + hydrogen atom, [H]	456.2
C-H	Sc1[c]cnnc1 + hydrogen atom, [H]	467.4

NCc1ccc(C(=O)O)[nH]1

bond	radicals formed	enthalpy of homolysis (kJ/mol)
C-N	amino radical, [NH2] + [CH2]c1ccc(C(=O)O)[nH]1	300.7
C-H	N[CH]c1ccc(C(=O)O)[nH]1 + hydrogen atom, [H]	340.1
N-H	NCC1=CC=C(C(=O)O)[N]1 + hydrogen atom, [H]	412.8
N-H	[NH]Cc1ccc(C(=O)O)[nH]1 + hydrogen atom, [H]	420.3
C-C	[CH2]N + O=C(O)c1cc[c][nH]1	438.5
C-O	NCc1ccc([C]=O)[nH]1 + hydroxyl radical, [OH]	457.4
O-H	NCc1ccc(C([O])=O)[nH]1 + hydrogen atom, [H]	462.7
C-C	NCc1cc[c][nH]1 + O=[C]O	492.3
C-H	NCc1[c]cc(C(=O)O)[nH]1 + hydrogen atom, [H]	500.0
C-H	NCc1c[c]c(C(=O)O)[nH]1 + hydrogen atom, [H]	502.0

N#CCC(c1ccccc1)c1ccc(C#N)cc1

bond	radicals formed	enthalpy of homolysis (kJ/mol)
C-C	[CH2]C#N + N#Cc1ccc([CH]c2ccccc2)cc1	266.7
C-H	N#CC[C](c1ccccc1)c1ccc(C#N)cc1 + hydrogen atom, [H]	352.3
C-C	N#CC[CH]c1ccc(C#N)cc1 + phenyl radical, [c]1ccccc1	377.6
C-C	N#CC[CH]c1ccccc1 + N#Cc1cc[c]cc1	379.7
C-H	N#C[CH]C(c1ccccc1)c1ccc(C#N)cc1 + hydrogen atom, [H]	393.6
C-H	N#CCC(c1[c]cccc1)c1ccc(C#N)cc1 + hydrogen atom, [H]	466.3
C-H	N#CCC(c1[c]cc(C#N)cc1)c1ccccc1 + hydrogen atom, [H]	470.3
C-H	N#CCC(c1c[c]ccc1)c1ccc(C#N)cc1 + hydrogen atom, [H]	472.4
C-H	N#CCC(c1cc[c]cc1)c1ccc(C#N)cc1 + hydrogen atom, [H]	474.0
C-H	N#CCC(c1c[c]c(C#N)cc1)c1ccccc1 + hydrogen atom, [H]	479.9
C-C	[C]#N + [CH2]C(c1ccccc1)c1ccc(C#N)cc1	503.6
C-C	N#CCC(c1cc[c]cc1)c1ccccc1 + [C]#N	560.1

NCc1ccc2cc(C(=O)O)oc2c1

bond	radicals formed	enthalpy of homolysis (kJ/mol)
C-N	amino radical, [NH2] + [CH2]c1ccc2cc(C(=O)O)oc2c1	302.3
C-H	N[CH]c1ccc2cc(C(=O)O)oc2c1 + hydrogen atom, [H]	328.1
C-C	[CH2]N + O=C(O)c1cc2cc[c]cc2o1	401.1
N-H	[NH]Cc1ccc2cc(C(=O)O)oc2c1 + hydrogen atom, [H]	420.2
C-O	NCc1ccc2cc([C]=O)oc2c1 + hydroxyl radical, [OH]	454.2
O-H	NCc1ccc2cc(C([O])=O)oc2c1 + hydrogen atom, [H]	461.7
C-C	NCc1ccc2c[c]oc2c1 + O=[C]O	468.2
C-H	NCc1[c]cc2cc(C(=O)O)oc2c1 + hydrogen atom, [H]	473.6
C-H	NCc1c[c]c2cc(C(=O)O)oc2c1 + hydrogen atom, [H]	475.3
C-H	NCc1[c]c2oc(C(=O)O)cc2cc1 + hydrogen atom, [H]	483.3
C-H	NCc1ccc2[c]c(C(=O)O)oc2c1 + hydrogen atom, [H]	506.1